**Bond strengths (computed, gas phase, 298.15 K, from a machine-learned potential, ±0.5 kcal/mol)**

CCc1cccc(CC)n1:

bond: radicals formed | bond dissociation enthalpy (kcal/mol)
- C-H: CCc1[c]ccc(CC)n1 + [H] | 113.0
- C-H: CCc1c[c]cc(CC)n1 + [H] | 111.6
- C-H: [CH2]Cc1cccc(CC)n1 + [H] | 102.2
- C-C: [CH2]C + CCc1ccc[c]n1 | 98.6
- C-H: C[CH]c1cccc(CC)n1 + [H] | 87.7
- C-C: [CH3] + [CH2]c1cccc(CC)n1 | 79.1

CCc1cccc(CO)n1:

- C-H: CCc1[c]ccc(CO)n1 + [H] | 113.6
- C-H: CCc1cc[c]c(CO)n1 + [H] | 113.6
- C-H: CCc1c[c]cc(CO)n1 + [H] | 112.1
- O-H: CCc1cccc(C[O])n1 + [H] | 106.6
- C-H: [CH2]Cc1cccc(CO)n1 + [H] | 101.9
- C-C: [CH2]C + OCc1ccc[c]n1 | 100.3
- C-C: CCc1ccc[c]n1 + [CH2]O | 97.6
- C-H: C[CH]c1cccc(CO)n1 + [H] | 88.2
- C-O: [CH2]c1cccc(CC)n1 + [OH] | 85.0
- C-H: CCc1cccc([CH]O)n1 + [H] | 79.8
- C-C: [CH3] + [CH2]c1cccc(CO)n1 | 78.7

CCc1cccc(F)n1:

- C-F: CCc1ccc[c]n1 + [F] | 126.3
- C-H: CCc1cc[c]c(F)n1 + [H] | 115.3
- C-H: CCc1[c]ccc(F)n1 + [H] | 114.3
- C-H: CCc1c[c]cc(F)n1 + [H] | 112.7
- C-H: [CH2]Cc1cccc(F)n1 + [H] | 102.0
- C-C: [CH2]C + Fc1ccc[c]n1 | 100.7
- C-H: C[CH]c1cccc(F)n1 + [H] | 87.0
- C-C: [CH3] + [CH2]c1cccc(F)n1 | 78.7

CCc1cccc(N(C)C)n1:

- C-H: CCc1[c]ccc(N(C)C)n1 + [H] | 114.2
- C-H: CCc1c[c]cc(N(C)C)n1 + [H] | 111.6
- C-H: CCc1cc[c]c(N(C)C)n1 + [H] | 111.4
- C-H: [CH2]Cc1cccc(N(C)C)n1 + [H] | 101.7
- C-C: [CH2]C + CN(C)c1ccc[c]n1 | 98.3
- C-N: CCc1ccc[c]n1 + C[N]C | 95.6
- C-H: [CH2]N(C)c1cccc(CC)n1 + [H] | 90.4
- C-H: C[CH]c1cccc(N(C)C)n1 + [H] | 87.6
- C-C: [CH3] + [CH2]c1cccc(N(C)C)n1 | 78.8
- C-N: CCc1cccc([N]C)n1 + [CH3] | 73.7

CCc1cccc(N)n1:

- C-H: CCc1[c]ccc(N)n1 + [H] | 114.1
- C-H: CCc1cc[c]c(N)n1 + [H] | 113.2
- C-H: CCc1c[c]cc(N)n1 + [H] | 111.9
- C-N: CCc1ccc[c]n1 + [NH2] | 104.6
- C-H: [CH2]Cc1cccc(N)n1 + [H] | 101.8
- C-C: [CH2]C + Nc1ccc[c]n1 | 99.1
- N-H: CCc1cccc([NH])n1 + [H] | 94.8
- C-H: C[CH]c1cccc(N)n1 + [H] | 87.5
- C-C: [CH3] + [CH2]c1cccc(N)n1 | 78.5